# Vibrations (calculated, gas phase, harmonic)

## CCN(C)/C=C\C(F)(F)F, C6H10F3N

Harmonic vibrations (cm^-1): 38, 60, 85, 140, 154, 219, 248, 278, 317, 346, 421, 459, 487, 542, 606, 627, 682, 750, 794, 805, 886, 964, 975, 1089, 1101, 1122, 1131, 1154, 1172, 1245, 1285, 1296, 1325, 1393, 1417, 1447, 1471, 1491, 1500, 1502, 1510, 1518, 1537, 1703, 3037, 3042, 3045, 3092, 3107, 3123, 3127, 3162, 3165, 3230
Zero-point energy: 421 kJ/mol
Entropy at 298.15 K (vibrations below 60 cm^-1 counted as 60): 428.8 J/(mol K)
Rotational constants (GHz): 2.796, 0.687, 0.665

## CCN(C)/C=C/C(N)=O, C6H12N2O

Harmonic vibrations (cm^-1): 51, 60, 126, 137, 152, 213, 237, 287, 306, 336, 365, 431, 485, 529, 564, 635, 740, 794, 800, 840, 968, 975, 1006, 1087, 1091, 1117, 1144, 1153, 1231, 1290, 1303, 1340, 1391, 1407, 1416, 1449, 1472, 1493, 1494, 1501, 1515, 1530, 1624, 1673, 1745, 3002, 3040, 3048, 3082, 3096, 3121, 3126, 3133, 3175, 3198, 3600, 3734
Zero-point energy: 478 kJ/mol
Entropy at 298.15 K (vibrations below 60 cm^-1 counted as 60): 424.1 J/(mol K)
Rotational constants (GHz): 3.440, 0.745, 0.661

## CCN(C)/C=C\C(N)=O, C6H12N2O

Harmonic vibrations (cm^-1): 43, 58, 77, 145, 209, 226, 252, 295, 334, 353, 387, 437, 481, 526, 580, 718, 740, 784, 799, 817, 926, 966, 982, 1094, 1096, 1114, 1134, 1154, 1237, 1291, 1302, 1323, 1393, 1416, 1444, 1464, 1483, 1492, 1495, 1500, 1515, 1535, 1621, 1665, 1732, 3034, 3038, 3043, 3087, 3120, 3123, 3127, 3130, 3136, 3187, 3599, 3733
Zero-point energy: 478 kJ/mol
Entropy at 298.15 K (vibrations below 60 cm^-1 counted as 60): 420.8 J/(mol K)
Rotational constants (GHz): 3.563, 0.861, 0.804

## CCN(C)/C=C/CN, C6H14N2

Harmonic vibrations (cm^-1): 59, 86, 128, 146, 177, 240, 257, 283, 312, 358, 397, 475, 498, 576, 793, 809, 834, 850, 931, 966, 974, 1044, 1084, 1113, 1133, 1149, 1154, 1176, 1246, 1286, 1307, 1320, 1377, 1388, 1410, 1415, 1432, 1459, 1491, 1493, 1498, 1514, 1515, 1528, 1649, 1711, 2977, 2982, 3038, 3041, 3046, 3079, 3084, 3118, 3121, 3126, 3142, 3184, 3496, 3587
Zero-point energy: 527 kJ/mol
Entropy at 298.15 K (vibrations below 60 cm^-1 counted as 60): 408.4 J/(mol K)
Rotational constants (GHz): 3.683, 0.928, 0.853

## CCN(C)/C=C\CN, C6H14N2

Harmonic vibrations (cm^-1): 35, 64, 92, 148, 205, 219, 268, 299, 330, 338, 442, 448, 573, 665, 751, 798, 811, 861, 925, 946, 965, 1012, 1082, 1086, 1110, 1125, 1148, 1180, 1271, 1285, 1324, 1357, 1388, 1391, 1412, 1429, 1454, 1472, 1492, 1499, 1500, 1513, 1517, 1533, 1667, 1693, 2993, 3038, 3044, 3068, 3085, 3088, 3118, 3121, 3125, 3134, 3145, 3164, 3484, 3563
Zero-point energy: 528 kJ/mol
Entropy at 298.15 K (vibrations below 60 cm^-1 counted as 60): 409.8 J/(mol K)
Rotational constants (GHz): 4.351, 1.003, 0.929

## CCN(C)/C=C/NC(C)=O, C7H14N2O

Harmonic vibrations (cm^-1): 38, 50, 68, 99, 108, 139, 222, 242, 264, 287, 306, 335, 430, 459, 461, 506, 557, 627, 658, 795, 814, 832, 942, 951, 991, 1009, 1057, 1081, 1112, 1133, 1153, 1184, 1245, 1278, 1286, 1312, 1361, 1386, 1406, 1408, 1413, 1457, 1479, 1490, 1494, 1496, 1498, 1514, 1525, 1550, 1733, 1744, 2977, 3040, 3041, 3056, 3078, 3084, 3118, 3122, 3128, 3141, 3143, 3145, 3249, 3655
Zero-point energy: 550 kJ/mol
Entropy at 298.15 K (vibrations below 60 cm^-1 counted as 60): 457.8 J/(mol K)
Rotational constants (GHz): 3.182, 0.509, 0.479